**Computed vibrations (isolated molecules, harmonic)**

**O/N=C/[C@H]1CCNCN1, C5H11N3O**

Frequencies (harmonic, cm-1): 68, 103, 179, 253, 270, 324, 384, 406, 422, 493, 507, 565, 641, 806, 827, 857, 911, 935, 962, 977, 1005, 1045, 1056, 1130, 1147, 1176, 1200, 1234, 1269, 1271, 1305, 1345, 1362, 1369, 1382, 1412, 1448, 1475, 1481, 1495, 1505, 1513, 1704, 2967, 2968, 3032, 3034, 3088, 3100, 3103, 3124, 3507, 3510, 3842
Zero-point energy: 457.6 kJ/mol
Entropy at 298.15 K (vibrations below 60 cm^-1 counted as 60): 381.2 J/(mol K)
Rotational constants (GHz): 4.426, 0.815, 0.728

**O/N=C/[C@H]1CCNO1, C4H8N2O2**

Frequencies (harmonic, cm-1): 52, 80, 183, 230, 312, 399, 416, 484, 613, 681, 792, 853, 876, 881, 936, 964, 973, 981, 1032, 1066, 1111, 1143, 1247, 1267, 1285, 1311, 1318, 1354, 1380, 1441, 1484, 1496, 1515, 1694, 3078, 3092, 3102, 3129, 3132, 3156, 3409, 3841
Zero-point energy: 345.7 kJ/mol
Entropy at 298.15 K (vibrations below 60 cm^-1 counted as 60): 365.0 J/(mol K)
Rotational constants (GHz): 4.065, 1.346, 1.307